**Conformers, calculated (gas phase, atoms numbered as in the SMILES, hydrogens last, ±0.4 kJ/mol)**

CC(C)/C=C\Cc1ccccc1

conformer  shape                                                    relative energy (kJ/mol)
1          C1-C2-C4-C5 -115°; C4-C5-C6-C7 -111°; C5-C6-C7-C8 -123°  0.00
2          C1-C2-C4-C5 -114°; C4-C5-C6-C7 108°; C5-C6-C7-C8 96°     0.71
3          C1-C2-C4-C5 -133°; C4-C5-C6-C7 -70°; C5-C6-C7-C8 125°    2.32
4          C1-C2-C4-C5 -131°; C4-C5-C6-C7 -78°; C5-C6-C7-C8 117°    2.79

CC(C)C/C=C\C#N

conformer  shape                                relative energy (kJ/mol)
1          C1-C2-C4-C5 -64°; C2-C4-C5-C6 116°   0.00
2          C1-C2-C4-C5 176°; C2-C4-C5-C6 -106°  2.19
3          C1-C2-C4-C5 178°; C2-C4-C5-C6 -99°   2.29
4          C1-C2-C4-C5 -65°; C2-C4-C5-C6 0°     29.84

CC(C)C/C=C/C(=O)N=[N+]=[N-]

conformer  shape                                                                     relative energy (kJ/mol)
1          C1-C2-C4-C5 63°; C2-C4-C5-C6 -120°; C5-C6-C7-O8 0°; C6-C7-N9-N10 -179°    0.00
2          C1-C2-C4-C5 -63°; C2-C4-C5-C6 121°; C5-C6-C7-O8 180°; C6-C7-N9-N10 -180°  0.31
3          C1-C2-C4-C5 62°; C2-C4-C5-C6 116°; C5-C6-C7-O8 0°; C6-C7-N9-N10 180°      2.83
4          C1-C2-C4-C5 62°; C2-C4-C5-C6 116°; C5-C6-C7-O8 -180°; C6-C7-N9-N10 180°   3.10
5          C1-C2-C4-C5 70°; C2-C4-C5-C6 11°; C5-C6-C7-O8 1°; C6-C7-N9-N10 -180°      4.16

CC(C)C/C=C/C(=O)O

conformer  shape                                                                     relative energy (kJ/mol)
1          C1-C2-C4-C5 63°; C2-C4-C5-C6 -120°; C5-C6-C7-O8 0°; C6-C7-O9-H21 -180°    0.00
2          C1-C2-C4-C5 -63°; C2-C4-C5-C6 120°; C5-C6-C7-O8 180°; C6-C7-O9-H21 -180°  1.18
3          C1-C2-C4-C5 62°; C2-C4-C5-C6 113°; C5-C6-C7-O8 0°; C6-C7-O9-H21 -180°     1.84
4          C1-C2-C4-C5 -63°; C2-C4-C5-C6 116°; C5-C6-C7-O8 0°; C6-C7-O9-H21 -180°    2.84
5          C1-C2-C4-C5 -63°; C2-C4-C5-C6 116°; C5-C6-C7-O8 -180°; C6-C7-O9-H21 180°  4.08

CC(C)C/C=C\C(=O)O

conformer  shape                                                                   relative energy (kJ/mol)
1          C1-C2-C4-C5 67°; C2-C4-C5-C6 -110°; C5-C6-C7-O8 4°; C6-C7-O9-H21 -180°  0.00
2          C1-C2-C4-C5 61°; C2-C4-C5-C6 89°; C5-C6-C7-O8 -10°; C6-C7-O9-H21 180°   0.69
3          C1-C2-C4-C5 -66°; C2-C4-C5-C6 107°; C5-C6-C7-O8 -5°; C6-C7-O9-H21 180°  2.82

CC(C)C/C=C\C(C)(C)C

conformer  shape                                                   relative energy (kJ/mol)
1          C1-C2-C4-C5 -64°; C2-C4-C5-C6 132°; C5-C6-C7-C8 57°     0.00
2          C1-C2-C4-C5 -176°; C2-C4-C5-C6 103°; C5-C6-C7-C8 -172°  1.49
3          C1-C2-C4-C5 -65°; C2-C4-C5-C6 117°; C5-C6-C7-C8 123°    2.15
4          C1-C2-C4-C5 -60°; C2-C4-C5-C6 -88°; C5-C6-C7-C8 -133°   3.45